**Reaction enthalpies from bond strengths (computed, gas phase, 298.15 K, bond dissociation enthalpies in kJ/mol, ±3 kJ/mol)**

CN(C)c1cccc(-c2ccccc2)c1 + chloromethane, CCl → methane, C + CN(C)c1cccc(-c2ccc(Cl)cc2)c1
Broken: H-C in CN(C)c1cccc(-c2ccccc2)c1 472.2, C-Cl in chloromethane, CCl 349.7
Formed: H-C in methane, C 438.0, C-Cl in CN(C)c1cccc(-c2ccc(Cl)cc2)c1 407.0
ΔH = 821.9 - 845.0 = -23.1 kJ/mol

CSCC(C)OC(=O)CCCO + chlorine, ClCl → CSCC(C)OC(=O)CCC(O)Cl + hydrogen chloride, Cl
Broken: C-H in CSCC(C)OC(=O)CCCO 393.6, Cl-Cl in chlorine, ClCl 242.0
Formed: C-Cl in CSCC(C)OC(=O)CCC(O)Cl 342.8, H-Cl in hydrogen chloride, Cl 431.1
ΔH = 635.6 - 773.9 = -138.3 kJ/mol